## Enthalpies of homolysis of CCC(C)CCC(=O)O (calculated, gas phase, 298.15 K, machine-learned potential, ±2 kJ/mol)

bond,radicals formed,enthalpy of homolysis (kJ/mol)
C-O,CCC(C)CC[C]=O + [OH],457.0
O-H,CCC(C)CCC([O])=O + [H],456.6
C-H,[CH2]CC(C)CCC(=O)O + [H],422.5
C-H,[CH2]C(CC)CCC(=O)O + [H],421.5
C-H,CCC(C)[CH]CC(=O)O + [H],413.1
C-H,C[CH]C(C)CCC(=O)O + [H],408.7
C-H,CC[C](C)CCC(=O)O + [H],405.8
C-H,CCC(C)C[CH]C(=O)O + [H],389.2
C-C,[CH2]CC(C)CC + O=[C]O,388.5
C-C,[CH3] + [CH2]C(C)CCC(=O)O,371.5
C-C,CC[CH]CCC(=O)O + [CH3],366.5
C-C,C[CH]CC + [CH2]CC(=O)O,363.6
C-C,[CH2]C + C[CH]CCC(=O)O,360.9
C-C,[CH2]C(C)CC + [CH2]C(=O)O,357.8